**Bond dissociation enthalpies (computed, gas phase, 298.15 K, some bonds left out, machine-learned potential, ±0.5 kcal/mol)**

CN1CCC(S(C)(=O)=O)CC1:

bond  radicals formed                                  bond dissociation enthalpy (kcal/mol)
C-H   [CH2]S(=O)(=O)C1CCN(C)CC1 + [H] (hydrogen atom)  104.4
C-H   CN1C[CH]C(S(C)(=O)=O)CC1 + [H] (hydrogen atom)   100.3
C-H   CN1CC[C](S(C)(=O)=O)CC1 + [H] (hydrogen atom)    97.4
C-H   [CH2]N1CCC(S(C)(=O)=O)CC1 + [H] (hydrogen atom)  93.3
C-H   CN1[CH]CC(S(C)(=O)=O)CC1 + [H] (hydrogen atom)   92.4
C-N   [CH3] (methyl radical) + CS(=O)(=O)C1CC[N]CC1    81.7
C-S   CN1CC[CH]CC1 + C[S](=O)=O                        72.4
C-S   CN1CCC([S](=O)=O)CC1 + [CH3] (methyl radical)    71.1

COC(=O)c1cc2ccc([N+](=O)[O-])cc2o1:

bond  radicals formed                                               bond dissociation enthalpy (kcal/mol)
C-H   COC(=O)c1[c]c2ccc([N+](=O)[O-])cc2o1 + [H] (hydrogen atom)    121.6
C-H   COC(=O)c1cc2ccc([N+](=O)[O-])[c]c2o1 + [H] (hydrogen atom)    118.2
C-H   COC(=O)c1cc2c[c]c([N+](=O)[O-])cc2o1 + [H] (hydrogen atom)    116.0
C-H   COC(=O)c1cc2[c]cc([N+](=O)[O-])cc2o1 + [H] (hydrogen atom)    114.5
C-C   CO[C]=O + O=[N+]([O-])c1ccc2c[c]oc2c1                         112.5
C-O   C[O] (methoxy radical) + O=[C]c1cc2ccc([N+](=O)[O-])cc2o1     101.0
C-H   [CH2]OC(=O)c1cc2ccc([N+](=O)[O-])cc2o1 + [H] (hydrogen atom)  99.6
C-O   [CH3] (methyl radical) + [O]C(=O)c1cc2ccc([N+](=O)[O-])cc2o1  90.1
C-N   COC(=O)c1cc2cc[c]cc2o1 + O=[N+][O-]                           73.2

CC(=O)Oc1c[nH]c(Br)n1:

bond  radicals formed                                  bond dissociation enthalpy (kcal/mol)
C-H   CC(=O)Oc1[c][nH]c(Br)n1 + [H] (hydrogen atom)    121.7
C-O   CC([O])=O + Brc1n[c]c[nH]1                       105.6
C-H   [CH2]C(=O)Oc1c[nH]c(Br)n1 + [H] (hydrogen atom)  98.1
C-C   [CH3] (methyl radical) + O=[C]Oc1c[nH]c(Br)n1    95.5
N-H   CC(=O)OC1=C[N]C(Br)=N1 + [H] (hydrogen atom)     89.3
C-Br  CC(=O)Oc1c[nH][c]n1 + [Br] (bromine atom)        84.2
C-O   C[C]=O (acetyl radical) + [O]c1c[nH]c(Br)n1      70.7

C#Cc1ccncc1C=O:

bond  radicals formed                          bond dissociation enthalpy (kcal/mol)
C-C   [C]#C + O=Cc1[c]ccnc1                    138.3
C-H   [C]#Cc1ccncc1C=O + [H] (hydrogen atom)   134.2
C-H   C#Cc1[c]cncc1C=O + [H] (hydrogen atom)   114.8
C-H   C#Cc1ccn[c]c1C=O + [H] (hydrogen atom)   109.1
C-H   C#Cc1c[c]ncc1C=O + [H] (hydrogen atom)   108.0
C-C   C#Cc1[c]cncc1 + [CH]=O (formyl radical)  98.5
C-H   C#Cc1ccncc1[C]=O + [H] (hydrogen atom)   91.2

CCC(=O)C=CCC#N:

bond  radicals formed                             bond dissociation enthalpy (kcal/mol)
C-H   CCC(=O)[C]=CCC#N + [H] (hydrogen atom)      111.3
C-H   CCC(=O)C=[C]CC#N + [H] (hydrogen atom)      110.7
C-C   [CH2]C=CC(=O)CC + [C]#N                     102.6
C-H   [CH2]CC(=O)C=CCC#N + [H] (hydrogen atom)    101.6
C-C   CC[C]=O + [CH]=CCC#N                        97.2
C-C   [CH]=CC(=O)CC + [CH2]C#N                    93.8
C-H   C[CH]C(=O)C=CCC#N + [H] (hydrogen atom)     90.4
C-C   [CH2]C (ethyl radical) + N#CCC=C[C]=O       84.7
C-C   [CH3] (methyl radical) + [CH2]C(=O)C=CCC#N  84.1
C-H   CCC(=O)C=C[CH]C#N + [H] (hydrogen atom)     79.9

CC(=O)COC(=O)CC=[N+]=[N-]:

bond  radicals formed                                      bond dissociation enthalpy (kcal/mol)
C-O   CC(=O)C[O] + [N-]=[N+]=CC[C]=O                       98.9
C-H   [CH2]C(=O)COC(=O)CC=[N+]=[N-] + [H] (hydrogen atom)  96.7
C-H   CC(=O)COC(=O)C[C]=[N+]=[N-] + [H] (hydrogen atom)    96.0
C-H   CC(=O)[CH]OC(=O)CC=[N+]=[N-] + [H] (hydrogen atom)   90.0
C-C   [CH3] (methyl radical) + [N-]=[N+]=CCC(=O)OC[C]=O    85.9
C-C   C[C]=O (acetyl radical) + [CH2]OC(=O)CC=[N+]=[N-]    82.3
C-C   [CH2]C(=O)OCC(C)=O + [CH]=[N+]=[N-]                  81.5
C-C   CC(=O)CO[C]=O + [CH2]C=[N+]=[N-]                     75.8
C-H   CC(=O)COC(=O)[CH]C=[N+]=[N-] + [H] (hydrogen atom)   75.0

CSC(NCC#N)C(=O)O:

bond  radicals formed                             bond dissociation enthalpy (kcal/mol)
C-C   [CH2]NC(SC)C(=O)O + [C]#N                   111.8
C-O   CSC([C]=O)NCC#N + [OH] (hydroxyl radical)   109.4
O-H   CSC(NCC#N)C([O])=O + [H] (hydrogen atom)    106.0
N-H   CSC([N]CC#N)C(=O)O + [H] (hydrogen atom)    98.1
C-H   [CH2]SC(NCC#N)C(=O)O + [H] (hydrogen atom)  95.3
C-H   CSC(N[CH]C#N)C(=O)O + [H] (hydrogen atom)   82.2
C-C   CS[CH]NCC#N + O=[C]O                        81.6
C-H   CS[C](NCC#N)C(=O)O + [H] (hydrogen atom)    78.4
C-S   [CH3] (methyl radical) + N#CCNC([S])C(=O)O  76.0
C-N   CSC([NH])C(=O)O + [CH2]C#N                  74.0
C-N   CS[CH]C(=O)O + N#CC[NH]                     70.5
C-S   C[S] + N#CCN[CH]C(=O)O                      54.5

CC(C)(C)c1ccc(C#N)[nH]1:

bond  radicals formed                                    bond dissociation enthalpy (kcal/mol)
C-C   CC(C)(C)c1cc[c][nH]1 + [C]#N                       142.2
C-H   CC(C)(C)c1c[c]c(C#N)[nH]1 + [H] (hydrogen atom)    120.3
C-H   CC(C)(C)c1[c]cc(C#N)[nH]1 + [H] (hydrogen atom)    119.6
C-C   C[C](C)C (tert-butyl radical) + N#Cc1cc[c][nH]1    108.7
C-H   [CH2]C(C)(C)c1ccc(C#N)[nH]1 + [H] (hydrogen atom)  102.0
N-H   CC(C)(C)C1=CC=C(C#N)[N]1 + [H] (hydrogen atom)     93.0
C-C   [CH3] (methyl radical) + C[C](C)c1ccc(C#N)[nH]1    74.0